## Conformers (computed, gas phase, atoms numbered as in the SMILES, hydrogens last, from a machine-learned potential, ±0.004 eV)

### COC(=O)c1cc(-c2ccccc2)no1

conformer: shape | energy above the lowest (eV)
- 1: C1-O2-C3-O4 0°; O2-C3-C5-C6 -180°; C6-C7-C8-C9 0° | 0.000
- 2: C1-O2-C3-O4 0°; O2-C3-C5-C6 0°; C6-C7-C8-C9 0° | 0.022

### COC(=O)CO/C=C/CC(=O)O

- 1: C1-O2-C3-O4 6°; O2-C3-C5-O6 27°; C3-C5-O6-C7 64°; C5-O6-C7-C8 3°; C7-C8-C9-C10 116° | 0.000
- 2: C1-O2-C3-O4 2°; O2-C3-C5-O6 29°; C3-C5-O6-C7 70°; C5-O6-C7-C8 0°; C7-C8-C9-C10 -123° | 0.044
- 3: C1-O2-C3-O4 -1°; O2-C3-C5-O6 166°; C3-C5-O6-C7 -72°; C5-O6-C7-C8 -1°; C7-C8-C9-C10 -113° | 0.061
- 4: C1-O2-C3-O4 0°; O2-C3-C5-O6 180°; C3-C5-O6-C7 178°; C5-O6-C7-C8 2°; C7-C8-C9-C10 123° | 0.064
- 5: C1-O2-C3-O4 0°; O2-C3-C5-O6 178°; C3-C5-O6-C7 179°; C5-O6-C7-C8 1°; C7-C8-C9-C10 116° | 0.088

### C[C@@H](c1nn[nH]c1Cl)[C@@H]1CCCCS1

- 1: C1-C2-C3-N4 70°; C1-C2-C9-C10 180°; C2 on C9 equatorial | 0.000
- 2: C1-C2-C3-N4 44°; C1-C2-C9-C10 -66°; C2 on C9 equatorial | 0.008
- 3: C1-C2-C3-N4 63°; C1-C2-C9-C10 -170°; C2 on C9 axial | 0.018
- 4: C1-C2-C3-N4 -118°; C1-C2-C9-C10 178°; C2 on C9 equatorial | 0.033
- 5: C1-C2-C3-N4 -150°; C1-C2-C9-C10 63°; C2 on C9 equatorial | 0.051

### C[C@@H](c1nn[nH]c1Cl)[C@H]1CCCCS1

- 1: C1-C2-C3-N4 57°; C1-C2-C9-C10 55°; C2 on C9 equatorial | 0.000
- 2: C1-C2-C3-N4 -140°; C1-C2-C9-C10 172°; C2 on C9 equatorial | 0.029
- 3: C1-C2-C3-N4 -107°; C1-C2-C9-C10 64°; C2 on C9 equatorial | 0.047
- 4: C1-C2-C3-N4 -149°; C1-C2-C9-C10 163° | 0.173
- 5: C1-C2-C3-N4 56°; C1-C2-C9-C10 55° | 0.179